## Tautomeric equilibria, computed (gas phase, 298.15 K, from a machine-learned potential, ±0.5 kcal/mol)

tautomer A: tautomer B, ΔH (A to B) (kcal/mol), ΔG (A to B) (kcal/mol)
NC(=O)c1ccncc1O: N=C(O)c1ccncc1O, 15.8, 16.1
NC(=O)c1ccncc1O: N=C(O)C1C=CN=CC1=O, 40.5, 40.3
NC(=O)c1ccncc1O: NC(=O)C1C=CN=CC1=O, 27.2, 26.6
CC(=N)C1CO1: C=C(N)C1CO1, 2.4, 3.0
CC(=N)C1CO1: CC(N)=C1CO1, 14.1, 13.8